## Computed deprotonation enthalpies (isolated molecules, 298.15 K, machine-learned potential, ±1.8 kJ/mol)

### CSC(CO)=NO

ion formed: atom, deprotonation enthalpy (kJ/mol)
CSC(CO)=N[O-]: O, 1456.4

### CCCCOO

CCCCO[O-]: O, 1545.4

### Sc1ccc(S)o1

[S-]c1ccc(S)o1: S, 1386.3